# Reaction thermochemistry, computed (isolated molecules, 298.15 K, from a machine-learned potential, ±4 kJ/mol)

reaction	type	heat of reaction (kJ/mol)
COc1ccc(CC(=O)ON=CN)cc1 + O[N+](=O)[O-] (nitric acid) -> COc1ccc(CC(=O)ON=CN)c([N+](=O)[O-])c1 + O (water)	nitration of the aromatic ring with nitric acid	-125